Enthalpies of homolysis of [N-]=[N+]=NCCl (computed, isolated molecules, 298.15 K, from a machine-learned potential, ±1.7 kJ/mol)

bond  radicals formed          enthalpy of homolysis (kJ/mol)
C-N   [N]=[N+]=[N-] + [CH2]Cl  292
C-Cl  [CH2]N=[N+]=[N-] + [Cl]  314
C-H   [N-]=[N+]=N[CH]Cl + [H]  380